## Conformers, computed (gas phase, atoms numbered as in the SMILES, hydrogens last, ±0.1 kcal/mol)

### C[C@@H]1CCC[C@@H](N(C)[C@@H]2CCC[C@H]3CCCCC[C@@]32Br)CN1

| conformer | shape | energy above the lowest (kcal/mol) |
| --- | --- | --- |
| 1 | C5-C6-N7-C8 50°; C6-N7-C9-C10 -16°; N7 on C9 axial; C14 on C13 equatorial; C18 on C19 equatorial; Br20 on C19 axial | 0.00 |
| 2 | C5-C6-N7-C8 -75°; C6-N7-C9-C10 -92°; N7 on C9 axial; C14 on C13 equatorial; C18 on C19 equatorial; Br20 on C19 axial | 0.77 |
| 3 | C5-C6-N7-C8 41°; C6-N7-C9-C10 19° | 1.36 |
| 4 | C5-C6-N7-C8 77°; C6-N7-C9-C10 -73°; N7 on C9 axial; C14 on C13 equatorial; C18 on C19 equatorial; Br20 on C19 axial | 2.48 |
| 5 | C5-C6-N7-C8 -156°; C6-N7-C9-C10 -94°; N7 on C9 axial; C14 on C13 equatorial; C18 on C19 equatorial; Br20 on C19 axial | 2.55 |

### C[C@@H]1CCC[C@@H](N(C)c2cncc3nnccc23)[C@H]1Cl

| conformer | shape | energy above the lowest (kcal/mol) |
| --- | --- | --- |
| 1 | C5-C6-N7-C8 -54°; C6-N7-C9-C10 42°; C1 on C2 axial; N7 on C6 equatorial; Cl20 on C19 axial | 0.00 |
| 2 | C5-C6-N7-C8 42°; C6-N7-C9-C10 116°; C1 on C2 axial; N7 on C6 equatorial; Cl20 on C19 axial | 0.30 |
| 3 | C5-C6-N7-C8 25°; C6-N7-C9-C10 72°; C1 on C2 axial; N7 on C6 equatorial; Cl20 on C19 axial | 2.62 |
| 4 | C5-C6-N7-C8 -179°; C6-N7-C9-C10 111°; C1 on C2 axial; N7 on C6 equatorial; Cl20 on C19 axial | 2.67 |